# Reaction enthalpies from bond strengths (calculated, gas phase, 298.15 K, bond dissociation enthalpies in kcal/mol, ±0.5 kcal/mol)

COCC=CCO + hydrogen fluoride (F) -> COCF + allyl alcohol (C=CCO)
Broken: C-C in COCC=CCO 97.3, F-H in hydrogen fluoride (F) 136.3
Formed: C-F in COCF 115.9, C-H in allyl alcohol (C=CCO) 111.2
ΔH = 233.6 - 227.1 = 6.5 kcal/mol

NC(=O)C=CCO + methane (C) -> methylamine (CN) + O=CC=CCO
Broken: N-C in NC(=O)C=CCO 98.5, C-H in methane (C) 104.7
Formed: N-C in methylamine (CN) 84.2, C-H in O=CC=CCO 90.4
ΔH = 203.2 - 174.6 = 28.6 kcal/mol

OCC=CCO + hydrogen fluoride (F) -> OCF + allyl alcohol (C=CCO)
Broken: C-C in OCC=CCO 97.7, F-H in hydrogen fluoride (F) 136.3
Formed: C-F in OCF 116.6, C-H in allyl alcohol (C=CCO) 111.2
ΔH = 234.0 - 227.8 = 6.2 kcal/mol

OCC=COc1ccccc1 + water (O) -> OC=CCO + phenol (Oc1ccccc1)
Broken: C-O in OCC=COc1ccccc1 79.6, O-H in water (O) 118.6
Formed: C-O in OC=CCO 111.7, O-H in phenol (Oc1ccccc1) 87.6
ΔH = 198.2 - 199.3 = -1.1 kcal/mol